Geometry and vibrations (calculated, isolated molecules, Å, at the energy minimum)

**CC(=O)O/C=C\C=N\C(F)(F)F, C6H6F3NO2**

Harmonic vibrations (cm^-1): 24, 32, 60, 82, 96, 157, 181, 187, 240, 360, 429, 430, 435, 493, 572, 590, 634, 642, 676, 712, 821, 888, 942, 979, 1000, 1027, 1070, 1072, 1174, 1223, 1235, 1238, 1252, 1269, 1365, 1410, 1441, 1479, 1486, 1681, 1714, 1838, 3069, 3131, 3145, 3189, 3220, 3237
Zero-point energy: 76.7 kcal/mol
Entropy at 298.15 K (vibrations below 60 cm^-1 counted as 60): 463.3 J/(mol K)
Rotational constants (GHz): 2.390, 0.322, 0.299

18
CC(=O)O/C=C\C=N\C(F)(F)F
N -0.041 -1.247 -2.546
O -0.413 0.467 1.161
O -1.725 1.086 2.898
H -2.227 -1.050 -1.167
C -1.357 -0.628 -0.689
H -2.427 -0.013 1.058
C -1.494 -0.073 0.520
H 0.781 -0.260 -0.918
C -0.642 1.038 2.393
F 1.578 -2.553 -3.388
C -0.095 -0.693 -1.396
C 0.639 1.558 2.957
F 1.116 -0.700 -4.388
C 1.214 -1.287 -3.198
H 1.352 0.741 3.049
F 2.227 -0.684 -2.550
H 0.450 2.004 3.926
H 1.064 2.293 2.278

**CC(=O)O/C=C\C=N\C1CCC1, C9H13NO2**

Harmonic vibrations (cm^-1): 26, 36, 56, 77, 88, 129, 155, 188, 212, 248, 384, 395, 431, 474, 525, 596, 632, 645, 697, 790, 799, 806, 919, 934, 936, 944, 964, 987, 988, 997, 1067, 1068, 1072, 1125, 1162, 1201, 1202, 1240, 1252, 1252, 1257, 1260, 1272, 1290, 1341, 1385, 1409, 1437, 1480, 1480, 1487, 1492, 1518, 1663, 1709, 1826, 2981, 3046, 3068, 3069, 3070, 3074, 3122, 3130, 3141, 3143, 3186, 3213, 3242
Zero-point energy: 130.8 kcal/mol
Entropy at 298.15 K (vibrations below 60 cm^-1 counted as 60): 475.3 J/(mol K)
Rotational constants (GHz): 2.836, 0.286, 0.271

25
CC(=O)O/C=C\C=N\C1CCC1
C 1.622 2.251 0.306
C -0.299 -2.066 -0.433
H -0.607 -5.094 -1.046
H 2.743 0.577 -0.198
H -1.118 -2.568 -2.484
O 1.283 4.810 0.965
H 0.529 -3.136 -2.119
H 0.814 -3.688 0.463
H -2.012 -4.082 -0.675
N 0.852 -1.205 -0.376
O 0.376 2.778 0.564
H -0.694 -3.389 1.361
C 0.646 0.019 -0.082
C 0.318 4.104 0.892
H -1.524 3.897 1.927
C -0.226 -3.376 0.379
H -1.231 -1.528 -0.215
H -1.687 4.336 0.234
C -1.101 4.509 1.134
C 1.753 0.958 0.001
H -0.358 0.402 0.119
H -1.133 5.557 1.408
H 2.438 2.953 0.373
C -0.930 -4.088 -0.796
C -0.455 -2.931 -1.702

**CC(=O)O/C=C/C=N/CC(=O)O, C7H9NO4**

Harmonic vibrations (cm^-1): 27, 44, 55, 76, 85, 104, 156, 164, 239, 269, 312, 396, 401, 449, 534, 566, 593, 596, 659, 681, 751, 864, 887, 913, 959, 980, 1012, 1028, 1072, 1080, 1173, 1187, 1232, 1244, 1250, 1279, 1323, 1334, 1410, 1415, 1418, 1464, 1479, 1486, 1684, 1717, 1833, 1851, 3036, 3038, 3069, 3088, 3144, 3188, 3208, 3214, 3617
Zero-point energy: 100.6 kcal/mol
Entropy at 298.15 K (vibrations below 60 cm^-1 counted as 60): 478.7 J/(mol K)
Rotational constants (GHz): 4.096, 0.236, 0.228

21
CC(=O)O/C=C/C=N/CC(=O)O
H 1.990 1.745 2.507
H -1.479 0.151 0.002
H -0.926 3.007 2.140
C -1.209 -2.932 -3.664
O 1.446 4.057 3.607
H 1.090 -1.317 -0.911
H 0.808 1.371 3.769
C 0.435 0.467 1.002
O -0.763 -1.557 -1.812
N -0.001 1.309 1.854
H -0.731 -3.573 -4.396
H -1.975 -3.485 -3.124
C -0.436 -0.129 0.011
O -0.510 3.769 2.580
C 0.673 3.341 3.036
H -1.692 -2.089 -4.153
C -0.184 -2.433 -2.700
O 0.976 -2.726 -2.666
C 0.057 -1.002 -0.872
H 1.486 0.164 0.988
C 0.945 1.861 2.802